Calculated forces (±0.009 eV/Å), one bond to hydrogen stretched or pressed. Atoms in the order of the SMILES, hydrogens last

molecule,bond,relaxed length (Å),length (Å),"force on H, away from its neighbour (eV/Å)",energy above the relaxed shape (eV)
C#CC/C=C/C=N/CO,C3–H12,1.092,1.004,3.680,0.148
CC/C=C/C=N\O,O7–H16,0.959,1.151,-5.231,0.626
OB(O)n1ccnn1,O1–H9,0.956,0.880,5.355,0.187
C[C@H](CCl)OS(=O)(=O)O,C3–H14,1.086,1.194,-2.681,0.161